# Vibrations, calculated (gas phase, harmonic)

## C[C@@H](CN)[C@@H]1CCc2ncc(S(=O)(=O)NC(F)(F)F)cc21, C12H16F3N3O2S

Vibrational wavenumbers, cm⁻¹: 17, 28, 43, 56, 60, 77, 113, 122, 137, 162, 181, 204, 229, 232, 245, 270, 275, 294, 322, 330, 344, 384, 413, 429, 444, 451, 497, 512, 538, 551, 577, 603, 629, 635, 651, 692, 712, 746, 773, 815, 845, 856, 894, 916, 936, 940, 956, 962, 969, 998, 1008, 1020, 1065, 1092, 1110, 1126, 1146, 1158, 1174, 1190, 1210, 1217, 1223, 1241, 1250, 1272, 1293, 1294, 1303, 1317, 1332, 1342, 1352, 1374, 1385, 1408, 1417, 1425, 1435, 1456, 1481, 1482, 1500, 1504, 1516, 1520, 1608, 1638, 1662, 2988, 2993, 3002, 3033, 3040, 3057, 3068, 3102, 3116, 3125, 3134, 3197, 3201, 3501, 3588, 3598
Zero-point energy: 180.6 kcal/mol
Entropy at 298.15 K (vibrations below 60 cm^-1 counted as 60): 613.3 J/(mol K)
Rotational constants (GHz): 0.409, 0.207, 0.159

## C=CCOC(=O)[C@@H](O)Cc1ccccc1, C12H14O3

Vibrational wavenumbers, cm⁻¹: 20, 40, 48, 73, 82, 111, 129, 162, 215, 252, 309, 338, 367, 397, 408, 415, 450, 494, 501, 600, 628, 644, 677, 713, 762, 776, 848, 864, 914, 922, 940, 953, 958, 990, 997, 1004, 1006, 1017, 1020, 1038, 1052, 1095, 1128, 1172, 1190, 1200, 1217, 1231, 1254, 1276, 1288, 1319, 1326, 1336, 1365, 1382, 1392, 1461, 1472, 1483, 1491, 1508, 1533, 1631, 1654, 1701, 1785, 3033, 3062, 3063, 3114, 3119, 3147, 3169, 3173, 3181, 3188, 3198, 3207, 3243, 3738
Zero-point energy: 149.6 kcal/mol
Entropy at 298.15 K (vibrations below 60 cm^-1 counted as 60): 506.3 J/(mol K)
Rotational constants (GHz): 0.747, 0.508, 0.356

## C=C[C@@H](F)C=O, C4H5FO

Vibrational wavenumbers, cm⁻¹: 72, 106, 241, 293, 377, 483, 631, 650, 869, 957, 1007, 1019, 1034, 1096, 1160, 1284, 1315, 1341, 1400, 1450, 1694, 1791, 2961, 3070, 3165, 3186, 3262
Zero-point energy: 51.3 kcal/mol
Entropy at 298.15 K (vibrations below 60 cm^-1 counted as 60): 334.8 J/(mol K)
Rotational constants (GHz): 6.063, 2.675, 2.012